A relaxed molecule: calculated positions (Å); atoms in the order of the SMILES, hydrogens last

CSC[C@H](F)c1ccccc1

atom x y z
C1 1.190 -1.567 -1.452
S2 2.255 -1.519 0.002
C3 1.037 -1.610 1.332
C4 0.559 -0.246 1.808
F5 -0.267 -0.474 2.912
C6 -0.201 0.522 0.768
C7 -1.512 0.167 0.452
C8 -2.186 0.823 -0.571
C9 -1.553 1.832 -1.290
C10 -0.250 2.196 -0.971
C11 0.421 1.546 0.061
H12 1.857 -1.562 -2.313
H13 0.534 -0.702 -1.503
H14 0.607 -2.485 -1.463
H15 1.517 -2.120 2.164
H16 0.187 -2.211 1.007
H17 1.409 0.338 2.158
H18 -2.003 -0.616 1.015
H19 -3.204 0.545 -0.808
H20 -2.075 2.336 -2.091
H21 0.243 2.985 -1.521
H22 1.438 1.822 0.307

Bonds of each atom but hydrogen, with their lengths:
C1: S2 1.803, H12 1.089, H13 1.087, H14 1.088
S2: C1 1.803, C3 1.806
C3: S2 1.806, C4 1.522, H15 1.088, H16 1.091
C4: C3 1.522, F5 1.398, C6 1.500, H17 1.089
F5: C4 1.398
C6: C4 1.500, C7 1.394, C11 1.391
C7: C6 1.394, C8 1.390, H18 1.082
C8: C7 1.390, C9 1.391, H19 1.082
C9: C8 1.391, C10 1.390, H20 1.081
C10: C9 1.390, C11 1.392, H21 1.081
C11: C6 1.391, C10 1.392, H22 1.082

Aromatic bonds: C6:C7, C6:C11, C7:C8, C8:C9, C9:C10, C10:C11

Angles: C1–S2–C3 101°, S2–C3–C4 113°, C3–C4–F5 107°, C3–C4–C6 114°, F5–C4–C6 109°, C4–C6–C7 120°, C4–C6–C11 120°, C7–C6–C11 120°, C6–C7–C8 120°, C7–C8–C9 120°, C8–C9–C10 120°, C9–C10–C11 120°, C6–C11–C10 120°